Reaction energies (computed, isolated molecules, 298.15 K, ±0.6 kcal/mol):

{"reaction": "c1cc2c(nn1)CCCO2 + O[N+](=O)[O-] = O=[N+]([O-])c1cnnc2c1OCCC2 + O", "delta_h_kcal_per_mol": -22.1, "delta_g_kcal_per_mol": -20.9}
{"reaction": "c1cc2c(nn1)CCCO2 + O[N+](=O)[O-] = O=[N+]([O-])c1cc2c(nn1)CCCO2 + O", "delta_h_kcal_per_mol": -26.3, "delta_g_kcal_per_mol": -25.0}
{"reaction": "c1cc2c(nn1)CCCO2 + ClCl = Clc1cc2c(nn1)CCCO2 + Cl", "delta_h_kcal_per_mol": -29.3, "delta_g_kcal_per_mol": -28.9}
{"reaction": "c1cc2c(nn1)CCCO2 + ClCl = Clc1cnnc2c1OCCC2 + Cl", "delta_h_kcal_per_mol": -27.2, "delta_g_kcal_per_mol": -26.7}
{"reaction": "c1cc2c(nn1)CCN2 + ClCl = ClC1Cc2nnccc2N1 + Cl", "delta_h_kcal_per_mol": -33.2, "delta_g_kcal_per_mol": -32.6}
{"reaction": "c1cc2c(nn1)CCN2 + ClCl = ClC1CNc2ccnnc21 + Cl", "delta_h_kcal_per_mol": -27.7, "delta_g_kcal_per_mol": -27.2}
{"reaction": "c1cc2c(nn1)CCN2 + ClCl = Clc1cc2c(nn1)CCN2 + Cl", "delta_h_kcal_per_mol": -29.8, "delta_g_kcal_per_mol": -29.3}
{"reaction": "c1cc2c(nn1)CCN2 + ClCl = Clc1cnnc2c1NCC2 + Cl", "delta_h_kcal_per_mol": -29.4, "delta_g_kcal_per_mol": -29.0}
{"reaction": "c1cc2c(nn1)NC2 + ClCl = Clc1cc2c(nn1)NC2 + Cl", "delta_h_kcal_per_mol": -29.0, "delta_g_kcal_per_mol": -28.5}
{"reaction": "c1cc2c(nn1)NC2 + O[N+](=O)[O-] = O=[N+]([O-])c1cc2c(nn1)NC2 + O", "delta_h_kcal_per_mol": -26.9, "delta_g_kcal_per_mol": -25.7}
{"reaction": "c1cc2c(nn1)NC2 + ClCl = Clc1cnnc2c1CN2 + Cl", "delta_h_kcal_per_mol": -28.8, "delta_g_kcal_per_mol": -28.4}
{"reaction": "c1cc2c(nn1)NC2 + O[N+](=O)[O-] = O=[N+]([O-])c1cnnc2c1CN2 + O", "delta_h_kcal_per_mol": -26.4, "delta_g_kcal_per_mol": -25.3}
{"reaction": "c1cc2c(nn1)NCC2 + ClCl = Clc1cc2c(nn1)NCC2 + Cl", "delta_h_kcal_per_mol": -29.3, "delta_g_kcal_per_mol": -28.8}
{"reaction": "c1cc2c(nn1)NCC2 + ClCl = ClC1Cc2ccnnc2N1 + Cl", "delta_h_kcal_per_mol": -33.6, "delta_g_kcal_per_mol": -33.1}
{"reaction": "c1cc2c(nn1)NCC2 + ClCl = ClC1CNc2nnccc21 + Cl", "delta_h_kcal_per_mol": -27.9, "delta_g_kcal_per_mol": -27.5}
{"reaction": "c1cc2c(nn1)NCC2 + ClCl = Clc1cnnc2c1CCN2 + Cl", "delta_h_kcal_per_mol": -29.6, "delta_g_kcal_per_mol": -29.2}
{"reaction": "c1cc2c(nn1)NCO2 + O[N+](=O)[O-] = O=[N+]([O-])c1cc2c(nn1)NCO2 + O", "delta_h_kcal_per_mol": -26.8, "delta_g_kcal_per_mol": -25.5}
{"reaction": "c1cc2c(nn1)NCO2 + ClCl = Clc1cc2c(nn1)NCO2 + Cl", "delta_h_kcal_per_mol": -28.9, "delta_g_kcal_per_mol": -28.5}
{"reaction": "c1cc2c(nn1)NCO2 + ClCl = ClC1Nc2nnccc2O1 + Cl", "delta_h_kcal_per_mol": -34.7, "delta_g_kcal_per_mol": -34.0}
{"reaction": "c1cc2c(nn1)NCO2 + O[N+](=O)[O-] = O=[N+]([O-])c1cnnc2c1OCN2 + O", "delta_h_kcal_per_mol": -23.6, "delta_g_kcal_per_mol": -22.5}
{"reaction": "c1cc2c(o1)COCO2 + ClCl = Clc1coc2c1OCOC2 + Cl", "delta_h_kcal_per_mol": -24.9, "delta_g_kcal_per_mol": -24.5}
{"reaction": "c1cc2c(o1)COCO2 + O[N+](=O)[O-] = O=[N+]([O-])c1cc2c(o1)COCO2 + O", "delta_h_kcal_per_mol": -25.4, "delta_g_kcal_per_mol": -24.2}
{"reaction": "c1cc2c(o1)COCO2 + ClCl = Clc1cc2c(o1)COCO2 + Cl", "delta_h_kcal_per_mol": -26.3, "delta_g_kcal_per_mol": -25.9}
{"reaction": "c1cc2c(o1)COCO2 + O[N+](=O)[O-] = O=[N+]([O-])c1coc2c1OCOC2 + O", "delta_h_kcal_per_mol": -24.0, "delta_g_kcal_per_mol": -22.9}
{"reaction": "c1cc2c(o1)NCC2 + ClCl = Clc1cc2c(o1)NCC2 + Cl", "delta_h_kcal_per_mol": -26.4, "delta_g_kcal_per_mol": -26.0}
{"reaction": "c1cc2c(o1)NCC2 + ClCl = Clc1coc2c1CCN2 + Cl", "delta_h_kcal_per_mol": -26.8, "delta_g_kcal_per_mol": -26.4}
{"reaction": "c1cc2c(o1)NCC2 + O[N+](=O)[O-] = O=[N+]([O-])c1cc2c(o1)NCC2 + O", "delta_h_kcal_per_mol": -28.4, "delta_g_kcal_per_mol": -27.1}
{"reaction": "c1cc2c(o1)NCC2 + ClCl = ClC1CNc2occc21 + Cl", "delta_h_kcal_per_mol": -31.2, "delta_g_kcal_per_mol": -30.7}
{"reaction": "c1cc2c(o1)OCC2 + ClCl = ClC1COc2occc21 + Cl", "delta_h_kcal_per_mol": -30.9, "delta_g_kcal_per_mol": -30.3}
{"reaction": "c1cc2c(o1)OCC2 + ClCl = ClC1Cc2ccoc2O1 + Cl", "delta_h_kcal_per_mol": -31.0, "delta_g_kcal_per_mol": -30.3}
{"reaction": "c1cc2c(s1)CCCC2 + O[N+](=O)[O-] = O=[N+]([O-])c1cc2c(s1)CCCC2 + O", "delta_h_kcal_per_mol": -27.8, "delta_g_kcal_per_mol": -26.5}
{"reaction": "c1cc2c(s1)CCCC2 + ClCl = ClC1CCc2ccsc2C1 + Cl", "delta_h_kcal_per_mol": -31.5, "delta_g_kcal_per_mol": -31.0}
{"reaction": "c1cc2c(s1)CCCC2 + ClCl = ClC1CCCc2sccc21 + Cl", "delta_h_kcal_per_mol": -31.2, "delta_g_kcal_per_mol": -30.7}
{"reaction": "c1cc2c(s1)CCCC2 + ClCl = Clc1csc2c1CCCC2 + Cl", "delta_h_kcal_per_mol": -29.1, "delta_g_kcal_per_mol": -28.7}
{"reaction": "c1cc2c(s1)CCO2 + ClCl = ClC1Cc2sccc2O1 + Cl", "delta_h_kcal_per_mol": -32.1, "delta_g_kcal_per_mol": -31.5}
{"reaction": "c1cc2c(s1)CCO2 + O[N+](=O)[O-] = O=[N+]([O-])c1csc2c1OCC2 + O", "delta_h_kcal_per_mol": -26.0, "delta_g_kcal_per_mol": -24.9}
{"reaction": "c1cc2c(s1)CNCC2 + ClCl = ClC1NCCc2ccsc21 + Cl", "delta_h_kcal_per_mol": -35.4, "delta_g_kcal_per_mol": -34.9}
{"reaction": "c1cc2c(s1)CNCC2 + ClCl = Clc1cc2c(s1)CNCC2 + Cl", "delta_h_kcal_per_mol": -25.6, "delta_g_kcal_per_mol": -25.2}
{"reaction": "c1cc2c(s1)CNCC2 + ClCl = ClC1Cc2ccsc2CN1 + Cl", "delta_h_kcal_per_mol": -31.7, "delta_g_kcal_per_mol": -31.1}
{"reaction": "c1cc2c(s1)CNCC2 + O[N+](=O)[O-] = O=[N+]([O-])c1csc2c1CCNC2 + O", "delta_h_kcal_per_mol": -29.4, "delta_g_kcal_per_mol": -28.0}